Interaction energies of CB(C)CO and dimethylamine, CNC, O···H, computed (isolated molecules, molecules kept rigid in the shapes that they have in contact, zero with the same shapes far apart, ±0.1 kcal/mol)

distance (Å)	interaction energy (kcal/mol)
1.76	-1.0
1.96	-3.4
2.16	-3.9
2.36	-3.6
2.56	-3.1
2.86	-2.3
3.16	-1.7
3.66	-1.0
4.16	-0.6
5.16	-0.3
6.16	-0.1
8.16	-0.1